## Calculated dissociation curves (isolated molecules, molecules kept rigid in the shapes that they have in contact, zero with the same shapes far apart, ±0.4 kJ/mol)

### COC=O and CBr, C···Br

distance (Å): interaction energy (kJ/mol)
3.16: -8
3.36: -15
3.56: -16
3.76: -16
3.96: -14
4.26: -11
4.56: -8
5.06: -5
5.56: -3
6.56: -1
7.56: -1
9.56: 0

### Oc1ccccn1 and CC(C)C, C···C

3.22: -6
3.42: -11
3.62: -12
3.82: -12
4.02: -10
4.32: -8
4.62: -6
5.12: -3
5.62: -2
6.62: -1
7.62: 0
9.62: 0

### CN and CF, N···C

2.89: -4
3.09: -12
3.29: -14
3.49: -13
3.69: -11
3.99: -8
4.29: -6
4.79: -4
5.29: -2
6.29: -1
7.29: -1
9.29: 0

### CC#CN1CC1 and CC=O, N···C

2.42: -12
2.62: -23
2.82: -25
3.02: -24
3.22: -21
3.52: -16
3.82: -12
4.32: -8
4.82: -5
5.82: -2
6.82: -1
8.82: -1

### C#C[SiH2]CO and CC#N, H···N

1.63: -12
1.83: -24
2.03: -27
2.23: -26
2.43: -23
2.73: -18
3.03: -14
3.53: -9
4.03: -6
5.03: -3
6.03: -2
8.03: -1

### N/C=C/CF and O=c1cc[nH]c(=O)[nH]1, C···H

1.83: -35
2.03: -53
2.23: -57
2.43: -55
2.63: -49
2.93: -40
3.23: -32
3.73: -22
4.23: -15
5.23: -8
6.23: -4
8.23: -2